# Effects of one substituent (computed, gas phase, 298.15 K, machine-learned potential, ±0.6 kcal/mol)

## Bond dissociation enthalpy

{"substituent": "formyl", "molecule": "Nc1ccc(C(N)(O)CC=O)cc1", "product": "Nc1ccc(C(N)(O)[CH]C=O)cc1 + [H]", "bond_dissociation_enthalpy_kcal_per_mol": 93.5}
{"substituent": "2-thienyl", "molecule": "Nc1ccc(C(N)(O)Cc2cccs2)cc1", "product": "Nc1ccc(C(N)(O)[CH]c2cccs2)cc1 + [H]", "bond_dissociation_enthalpy_kcal_per_mol": 88.7}
{"substituent": "aminomethyl", "molecule": "NCCC(N)(O)c1ccc(N)cc1", "product": "NC[CH]C(N)(O)c1ccc(N)cc1 + [H]", "bond_dissociation_enthalpy_kcal_per_mol": 100.9}
{"substituent": "fluoro", "molecule": "Nc1ccc(C(N)(O)CF)cc1", "product": "Nc1ccc(C(N)(O)[CH]F)cc1 + [H]", "bond_dissociation_enthalpy_kcal_per_mol": 103.0}
{"substituent": "hydroxy", "molecule": "Nc1ccc(C(N)(O)CO)cc1", "product": "Nc1ccc(C(N)(O)[CH]O)cc1 + [H]", "bond_dissociation_enthalpy_kcal_per_mol": 95.2}

{"substituent": "phenyl", "molecule": "CC(=O)OC1CCN(c2ccccc2)CC1", "product": "CC(=O)OC1C[CH]N(c2ccccc2)CC1 + [H]", "bond_dissociation_enthalpy_kcal_per_mol": 93.6}
{"substituent": "carbamoyl", "molecule": "CC(=O)OC1CCN(C(N)=O)CC1", "product": "CC(=O)OC1C[CH]N(C(N)=O)CC1 + [H]", "bond_dissociation_enthalpy_kcal_per_mol": 93.3}
{"substituent": "tert-butyl", "molecule": "CC(=O)OC1CCN(C(C)(C)C)CC1", "product": "CC(=O)OC1C[CH]N(C(C)(C)C)CC1 + [H]", "bond_dissociation_enthalpy_kcal_per_mol": 91.2}
{"substituent": "vinyl", "molecule": "C=CN1CCC(OC(C)=O)CC1", "product": "C=CN1[CH]CC(OC(C)=O)CC1 + [H]", "bond_dissociation_enthalpy_kcal_per_mol": 91.2}
{"substituent": "methoxy", "molecule": "CON1CCC(OC(C)=O)CC1", "product": "CON1[CH]CC(OC(C)=O)CC1 + [H]", "bond_dissociation_enthalpy_kcal_per_mol": 95.3}

## Deprotonation enthalpy

{"substituent": "nitro", "molecule": "O=C1CC1[N+](=O)[O-]", "product": "O=C1[CH-]C1[N+](=O)[O-]", "deprotonation_enthalpy_kcal_per_mol": 335.0}
{"substituent": "4-methoxyphenyl", "molecule": "COc1ccc(C2CC2=O)cc1", "product": "COc1ccc(C2[CH-]C2=O)cc1", "deprotonation_enthalpy_kcal_per_mol": 357.9}
{"substituent": "methoxymethyl", "molecule": "COCC1CC1=O", "product": "COCC1[CH-]C1=O", "deprotonation_enthalpy_kcal_per_mol": 360.5}
{"substituent": "fluoromethyl", "molecule": "O=C1CC1CF", "product": "O=C1[CH-]C1CF", "deprotonation_enthalpy_kcal_per_mol": 358.3}
{"substituent": "cyanomethyl", "molecule": "N#CCC1CC1=O", "product": "N#CCC1[CH-]C1=O", "deprotonation_enthalpy_kcal_per_mol": 352.0}